**Conformers, calculated (isolated molecules, atoms numbered as in the SMILES, hydrogens last, from a machine-learned potential, ±0.004 eV)**

**CS[C@H](Cc1ccc(N)cc1)OC(C)=O**

conformer	shape	ΔE (eV)
1	C1-S2-C3-C4 -174°; S2-C3-C4-C5 179°; C3-C4-C5-C6 -82°; C7-C8-N9-H24 27°; S2-C3-O12-C13 -112°	0.000
2	C1-S2-C3-C4 -173°; S2-C3-C4-C5 -179°; C3-C4-C5-C6 96°; C7-C8-N9-H24 28°; S2-C3-O12-C13 -113°	0.000
3	C1-S2-C3-C4 56°; S2-C3-C4-C5 173°; C3-C4-C5-C6 -79°; C7-C8-N9-H24 -26°; S2-C3-O12-C13 -91°	0.037
4	C1-S2-C3-C4 -172°; S2-C3-C4-C5 75°; C3-C4-C5-C6 -102°; C7-C8-N9-H24 156°; S2-C3-O12-C13 -155°	0.040
5	C1-S2-C3-C4 60°; S2-C3-C4-C5 69°; C3-C4-C5-C6 78°; C7-C8-N9-H24 156°; S2-C3-O12-C13 -149°	0.064

**CC(C)(C)[C@H]1CC[C@H](c2ccc(F)cc2)C1=O**

conformer	shape	ΔE (eV)
1	C1-C2-C5-C6 -72°; C7-C8-C9-C10 0°	0.000
2	C1-C2-C5-C6 63°; C7-C8-C9-C10 -8°	0.091
3	C1-C2-C5-C6 -58°; C7-C8-C9-C10 -104°	0.129

**CC(C)(C)[C@H]1CC[C@@H](c2ccc(F)cc2)C1=O**

conformer	shape	ΔE (eV)
1	C1-C2-C5-C6 49°; C7-C8-C9-C10 -2°	0.000
2	C1-C2-C5-C6 166°; C7-C8-C9-C10 -65°	0.066
3	C1-C2-C5-C6 -58°; C7-C8-C9-C10 -176°	0.079

**O=CCC(=O)c1ccc(C(F)(F)F)cc1**

conformer	shape	ΔE (eV)
1	O1-C2-C3-C4 112°; C2-C3-C4-O5 94°; C3-C4-C6-C7 10°; C8-C9-C10-F11 -136°	0.000
2	O1-C2-C3-C4 -112°; C2-C3-C4-O5 -95°; C3-C4-C6-C7 171°; C8-C9-C10-F11 -153°	0.001
3	O1-C2-C3-C4 128°; C2-C3-C4-O5 -2°; C3-C4-C6-C7 0°; C8-C9-C10-F11 151°	0.027
4	O1-C2-C3-C4 -7°; C2-C3-C4-O5 -103°; C3-C4-C6-C7 173°; C8-C9-C10-F11 -90°	0.047
5	O1-C2-C3-C4 4°; C2-C3-C4-O5 104°; C3-C4-C6-C7 -178°; C8-C9-C10-F11 121°	0.049